Tautomeric equilibria (calculated, isolated molecules, 298.15 K, ±1.5 to 3 kJ/mol):

tautomer A: tautomer B | ΔH (A to B) (kJ/mol) | ΔG (A to B) (kJ/mol)
C=C(O)C(Cc1ccco1)N=O: CC(=O)C(Cc1ccco1)N=O | -48.0 | -48.8
CC(O)=C(Cc1ccco1)N=O: CC(=O)C(Cc1ccco1)N=O | 9.8 | 6.7
CC(=O)C(Cc1ccco1)=NO: CC(=O)C(Cc1ccco1)N=O | 77.3 | 75.7
C=C(O)C(Cc1ccco1)=NO: CC(=O)C(Cc1ccco1)N=O | 39.4 | 34.0
C=C(O)CC(=CCCO)NO: CC(=O)CC(CCCO)N=O | -33.1 | -39.9
CC(O)=CC(CCCO)=NO: CC(=O)CC(CCCO)N=O | 62.1 | 60.8
CC(=O)CC(=CCCO)NO: CC(=O)CC(CCCO)N=O | 9.8 | 9.9
CC(O)=CC(CCCO)N=O: CC(=O)CC(CCCO)N=O | -52.0 | -50.8
C=C(O)CC(=Cc1ccc(C#N)cc1)NO: CC(=O)CC(Cc1ccc(C#N)cc1)N=O | -27.3 | -31.2
CC(=O)CC(=Cc1ccc(C#N)cc1)NO: CC(=O)CC(Cc1ccc(C#N)cc1)N=O | 20.8 | 20.3
CC(O)=CC(Cc1ccc(C#N)cc1)=NO: CC(=O)CC(Cc1ccc(C#N)cc1)N=O | 63.5 | 59.5
C=C(O)CC(Cc1ccc(C#N)cc1)=NO: CC(=O)CC(Cc1ccc(C#N)cc1)N=O | 21.6 | 19.1
CC(O)=CC(Cc1ccc(N)cc1)=NO: CC(=O)CC(Cc1ccc(N)cc1)N=O | 60.4 | 56.9
C=C(O)CC(=Cc1ccc(N)cc1)NO: CC(=O)CC(Cc1ccc(N)cc1)N=O | -30.7 | -34.9
C=C(O)CC(Cc1ccc(N)cc1)N=O: CC(=O)CC(Cc1ccc(N)cc1)N=O | -57.3 | -60.3
C=C(O)C=C(Cc1ccc(N)cc1)NO: CC(=O)CC(Cc1ccc(N)cc1)N=O | -27.5 | -30.1
C=C(O)CCC(NO)=C1C=CC(=N)C=C1: CC(=O)CCC(N=O)c1ccc(N)cc1 | -102.5 | -109.5
C=C(O)CCC(=NO)c1ccc(N)cc1: CC(=O)CCC(N=O)c1ccc(N)cc1 | 26.4 | 21.3
CC(O)=CCC(NO)=C1C=CC(=N)C=C1: CC(=O)CCC(N=O)c1ccc(N)cc1 | -93.9 | -98.9
CC(O)=CC=C(NO)c1ccc(N)cc1: CC(=O)CCC(N=O)c1ccc(N)cc1 | 2.8 | -1.4
CC(=O)CCC=NO: CC(=O)CCCN=O | 65.9 | 64.1
CC(O)=CCCN=O: CC(=O)CCCN=O | -40.2 | -43.7
CC(O)=CCC=NO: CC(=O)CCCN=O | 30.1 | 24.1
C=C(O)CCC=NO: CC(=O)CCCN=O | 17.4 | 11.4
CC(=O)NCC(=NO)c1ccc(C(F)(F)F)cc1: CC(=O)NCC(N=O)c1ccc(C(F)(F)F)cc1 | 79.0 | 76.5
C=C(O)NCC(=NO)c1ccc(C(F)(F)F)cc1: CC(=O)NCC(N=O)c1ccc(C(F)(F)F)cc1 | -36.4 | -41.6
C=C(O)NCC(N=O)c1ccc(C(F)(F)F)cc1: CC(=O)NCC(N=O)c1ccc(C(F)(F)F)cc1 | -104.8 | -107.7
CC(O)=NCC(N=O)c1ccc(C(F)(F)F)cc1: CC(=O)NCC(N=O)c1ccc(C(F)(F)F)cc1 | -54.8 | -55.6
C=C(O)OC(C)N=O: CC(=O)OC(C)N=O | -115.0 | -116.2
C=C(O)OC(C)=NO: CC(=O)OC(C)N=O | -36.1 | -36.5
CC(=O)OC(C)=NO: CC(=O)OC(C)N=O | 60.5 | 61.7